## Bond strengths (calculated, isolated molecules, 298.15 K, ±0.6 kcal/mol)

### COCOC(=O)c1cccc(CO)c1

bond: radicals formed | bond dissociation enthalpy (kcal/mol)
C-H: COCOC(=O)c1[c]c(CO)ccc1 + hydrogen atom, [H] | 114.3
C-H: COCOC(=O)c1[c]ccc(CO)c1 + hydrogen atom, [H] | 114.0
C-H: COCOC(=O)c1c[c]cc(CO)c1 + hydrogen atom, [H] | 112.9
C-H: COCOC(=O)c1cc[c]c(CO)c1 + hydrogen atom, [H] | 112.8
C-C: COCO[C]=O + OCc1c[c]ccc1 | 106.2
O-H: COCOC(=O)c1cccc(C[O])c1 + hydrogen atom, [H] | 105.1
C-C: COCOC(=O)c1c[c]ccc1 + [CH2]O | 99.1
C-H: CO[CH]OC(=O)c1cccc(CO)c1 + hydrogen atom, [H] | 97.9
C-H: [CH2]OCOC(=O)c1cccc(CO)c1 + hydrogen atom, [H] | 97.8
C-O: COC[O] + O=[C]c1cccc(CO)c1 | 96.8
C-O: [CH2]OC + [O]C(=O)c1cccc(CO)c1 | 89.5
C-O: methoxy radical, C[O] + [CH2]OC(=O)c1cccc(CO)c1 | 88.5
C-H: COCOC(=O)c1cccc([CH]O)c1 + hydrogen atom, [H] | 83.1
C-O: methyl radical, [CH3] + [O]COC(=O)c1cccc(CO)c1 | 82.6
C-O: [CH2]c1cccc(C(=O)OCOC)c1 + hydroxyl radical, [OH] | 81.2

### COCOC(=O)c1cccc(F)c1

C-F: COCOC(=O)c1c[c]ccc1 + fluorine atom, [F] | 126.3
C-H: COCOC(=O)c1[c]c(F)ccc1 + hydrogen atom, [H] | 116.3
C-H: COCOC(=O)c1cc[c]c(F)c1 + hydrogen atom, [H] | 115.4
C-H: COCOC(=O)c1[c]ccc(F)c1 + hydrogen atom, [H] | 114.9
C-H: COCOC(=O)c1c[c]cc(F)c1 + hydrogen atom, [H] | 113.4
C-C: COCO[C]=O + Fc1c[c]ccc1 | 106.2
C-H: CO[CH]OC(=O)c1cccc(F)c1 + hydrogen atom, [H] | 98.1
C-H: [CH2]OCOC(=O)c1cccc(F)c1 + hydrogen atom, [H] | 97.9
C-O: COC[O] + O=[C]c1cccc(F)c1 | 97.4
C-O: [CH2]OC + [O]C(=O)c1cccc(F)c1 | 90.3
C-O: methoxy radical, C[O] + [CH2]OC(=O)c1cccc(F)c1 | 88.8
C-O: methyl radical, [CH3] + [O]COC(=O)c1cccc(F)c1 | 83.1

### COCOC(=O)c1cccc(N(C)C)c1

C-H: COCOC(=O)c1[c]ccc(N(C)C)c1 + hydrogen atom, [H] | 114.9
C-H: COCOC(=O)c1[c]c(N(C)C)ccc1 + hydrogen atom, [H] | 112.8
C-H: COCOC(=O)c1c[c]cc(N(C)C)c1 + hydrogen atom, [H] | 112.5
C-H: COCOC(=O)c1cc[c]c(N(C)C)c1 + hydrogen atom, [H] | 111.3
C-C: COCO[C]=O + CN(C)c1c[c]ccc1 | 106.7
C-H: CO[CH]OC(=O)c1cccc(N(C)C)c1 + hydrogen atom, [H] | 98.3
C-H: [CH2]OCOC(=O)c1cccc(N(C)C)c1 + hydrogen atom, [H] | 97.6
C-O: COC[O] + CN(C)c1cccc([C]=O)c1 | 96.9
C-N: COCOC(=O)c1c[c]ccc1 + C[N]C | 95.3
C-H: [CH2]N(C)c1cccc(C(=O)OCOC)c1 + hydrogen atom, [H] | 90.5
C-O: [CH2]OC + CN(C)c1cccc(C([O])=O)c1 | 89.2
C-O: methoxy radical, C[O] + [CH2]OC(=O)c1cccc(N(C)C)c1 | 88.6
C-O: methyl radical, [CH3] + CN(C)c1cccc(C(=O)OC[O])c1 | 82.8
C-N: C[N]c1cccc(C(=O)OCOC)c1 + methyl radical, [CH3] | 71.2

### COCOC(=O)c1cccc(O)c1

C-H: COCOC(=O)c1[c]c(O)ccc1 + hydrogen atom, [H] | 115.1
C-H: COCOC(=O)c1[c]ccc(O)c1 + hydrogen atom, [H] | 114.9
C-H: COCOC(=O)c1cc[c]c(O)c1 + hydrogen atom, [H] | 114.3
C-H: COCOC(=O)c1c[c]cc(O)c1 + hydrogen atom, [H] | 113.0
C-O: COCOC(=O)c1c[c]ccc1 + hydroxyl radical, [OH] | 111.9
C-C: COCO[C]=O + Oc1c[c]ccc1 | 106.7
C-H: [CH2]OCOC(=O)c1cccc(O)c1 + hydrogen atom, [H] | 98.4
C-H: CO[CH]OC(=O)c1cccc(O)c1 + hydrogen atom, [H] | 98.0
C-O: COC[O] + O=[C]c1cccc(O)c1 | 97.2
C-O: [CH2]OC + [O]C(=O)c1cccc(O)c1 | 89.9
O-H: COCOC(=O)c1cccc([O])c1 + hydrogen atom, [H] | 89.0
C-O: methoxy radical, C[O] + [CH2]OC(=O)c1cccc(O)c1 | 88.7
C-O: methyl radical, [CH3] + [O]COC(=O)c1cccc(O)c1 | 82.9